**Calculated conformers (gas phase, atoms numbered as in the SMILES, hydrogens last, from a machine-learned potential, ±0.4 kJ/mol)**

**CC(=O)N(C[C@@H]1CC[C@H](N)O[C@H]1C)c1ncon1**

{"conformer": "1", "shape": "C1-C2-N4-C5 176°; C2-N4-C5-C6 103°; N4-C5-C6-C7 -54°; C8-C9-N10-H30 -54°; C2-N4-C14-N15 165°; C5 on C6 equatorial; N10 on C9 axial; C13 on C12 equatorial", "delta_e_kj_per_mol": 0.00}
{"conformer": "2", "shape": "C1-C2-N4-C5 175°; C2-N4-C5-C6 105°; N4-C5-C6-C7 -54°; C8-C9-N10-H30 169°; C2-N4-C14-N15 161°; C5 on C6 equatorial; N10 on C9 axial; C13 on C12 equatorial", "delta_e_kj_per_mol": 4.75}
{"conformer": "3", "shape": "C1-C2-N4-C5 -169°; C2-N4-C5-C6 -122°; N4-C5-C6-C7 -157°; C8-C9-N10-H30 173°; C2-N4-C14-N15 30°; C5 on C6 equatorial; N10 on C9 axial; C13 on C12 equatorial", "delta_e_kj_per_mol": 8.33}
{"conformer": "4", "shape": "C1-C2-N4-C5 174°; C2-N4-C5-C6 106°; N4-C5-C6-C7 -67°; C8-C9-N10-H30 -177°; C2-N4-C14-N15 -16°", "delta_e_kj_per_mol": 8.43}
{"conformer": "5", "shape": "C1-C2-N4-C5 -175°; C2-N4-C5-C6 71°; N4-C5-C6-C7 -162°; C8-C9-N10-H30 173°; C2-N4-C14-N15 -180°; C5 on C6 equatorial; N10 on C9 axial; C13 on C12 equatorial", "delta_e_kj_per_mol": 10.94}

**O=C[C@@H]1C[C@@H]1/C=C/Oc1ccccc1**

{"conformer": "1", "shape": "O1-C2-C3-C4 18°; C4-C5-C6-C7 149°; C6-C7-O8-C9 146°; C7-O8-C9-C10 158°", "delta_e_kj_per_mol": 0.00}
{"conformer": "2", "shape": "O1-C2-C3-C4 -160°; C4-C5-C6-C7 -122°; C6-C7-O8-C9 -153°; C7-O8-C9-C10 -158°", "delta_e_kj_per_mol": 4.70}
{"conformer": "3", "shape": "O1-C2-C3-C4 -151°; C4-C5-C6-C7 -145°; C6-C7-O8-C9 -3°; C7-O8-C9-C10 94°", "delta_e_kj_per_mol": 11.60}

**C#CC/C=C\CO[C@@H](C=C)C(F)(F)F**

{"conformer": "1", "shape": "C2-C3-C4-C5 -111°; C4-C5-C6-O7 111°; C5-C6-O7-C8 -67°; C6-O7-C8-C9 144°; O7-C8-C9-C10 -6°", "delta_e_kj_per_mol": 0.00}
{"conformer": "2", "shape": "C2-C3-C4-C5 -109°; C4-C5-C6-O7 110°; C5-C6-O7-C8 -68°; C6-O7-C8-C9 143°; O7-C8-C9-C10 -129°", "delta_e_kj_per_mol": 0.70}
{"conformer": "3", "shape": "C2-C3-C4-C5 112°; C4-C5-C6-O7 120°; C5-C6-O7-C8 -65°; C6-O7-C8-C9 144°; O7-C8-C9-C10 -5°", "delta_e_kj_per_mol": 3.20}
{"conformer": "4", "shape": "C2-C3-C4-C5 111°; C4-C5-C6-O7 128°; C5-C6-O7-C8 176°; C6-O7-C8-C9 76°; O7-C8-C9-C10 -121°", "delta_e_kj_per_mol": 5.94}

**O=C(N[C@@H]1C[C@@H]2CCS[C@@H]2C1)c1ccccc1**

{"conformer": "1", "shape": "O1-C2-N3-C4 3°; C2-N3-C4-C5 -78°; O1-C2-C12-C13 -19°", "delta_e_kj_per_mol": 0.00}
{"conformer": "2", "shape": "O1-C2-N3-C4 -4°; C2-N3-C4-C5 -78°; O1-C2-C12-C13 23°", "delta_e_kj_per_mol": 3.12}
{"conformer": "3", "shape": "O1-C2-N3-C4 2°; C2-N3-C4-C5 -76°; O1-C2-C12-C13 157°", "delta_e_kj_per_mol": 4.00}
{"conformer": "4", "shape": "O1-C2-N3-C4 -2°; C2-N3-C4-C5 61°; O1-C2-C12-C13 25°", "delta_e_kj_per_mol": 5.53}
{"conformer": "5", "shape": "O1-C2-N3-C4 149°; C2-N3-C4-C5 -64°; O1-C2-C12-C13 134°", "delta_e_kj_per_mol": 17.40}

**O=C(N[C@@H]1C[C@@H]2CCS[C@H]2C1)c1ccccc1**

{"conformer": "1", "shape": "O1-C2-N3-C4 -2°; C2-N3-C4-C5 67°; O1-C2-C12-C13 -155°", "delta_e_kj_per_mol": 0.00}
{"conformer": "2", "shape": "O1-C2-N3-C4 -2°; C2-N3-C4-C5 -162°; O1-C2-C12-C13 25°", "delta_e_kj_per_mol": 0.70}
{"conformer": "3", "shape": "O1-C2-N3-C4 4°; C2-N3-C4-C5 -70°; O1-C2-C12-C13 -23°", "delta_e_kj_per_mol": 1.34}
{"conformer": "4", "shape": "O1-C2-N3-C4 -5°; C2-N3-C4-C5 -70°; O1-C2-C12-C13 -158°", "delta_e_kj_per_mol": 1.39}
{"conformer": "5", "shape": "O1-C2-N3-C4 -148°; C2-N3-C4-C5 -175°; O1-C2-C12-C13 44°", "delta_e_kj_per_mol": 18.64}

**O=C(N[C@@H]1C[C@H]2CCS[C@H]2C1)c1ccccc1**

{"conformer": "1", "shape": "O1-C2-N3-C4 -4°; C2-N3-C4-C5 -79°; O1-C2-C12-C13 -158°", "delta_e_kj_per_mol": 0.00}
{"conformer": "2", "shape": "O1-C2-N3-C4 -4°; C2-N3-C4-C5 -75°; O1-C2-C12-C13 -154°", "delta_e_kj_per_mol": 2.18}
{"conformer": "3", "shape": "O1-C2-N3-C4 4°; C2-N3-C4-C5 -163°; O1-C2-C12-C13 -23°", "delta_e_kj_per_mol": 3.28}
{"conformer": "4", "shape": "O1-C2-N3-C4 -6°; C2-N3-C4-C5 -172°; O1-C2-C12-C13 23°", "delta_e_kj_per_mol": 3.64}
{"conformer": "5", "shape": "O1-C2-N3-C4 -4°; C2-N3-C4-C5 -169°; O1-C2-C12-C13 -156°", "delta_e_kj_per_mol": 7.91}